Computed bonds broken and formed (gas phase, 298.15 K, bond dissociation enthalpies in kJ/mol, machine-learned potential, ±3 kJ/mol)

CS(=O)(=O)CCc1cccc([N+](=O)[O-])c1 + C (methane) -> CS(C)(=O)=O (dimethyl sulfone) + CCc1cccc([N+](=O)[O-])c1: ΔH 14 kJ/mol
  broken: S-C in CS(=O)(=O)CCc1cccc([N+](=O)[O-])c1 304, C-H in C (methane) 438
  formed: S-C in CS(C)(=O)=O (dimethyl sulfone) 302, C-H in CCc1cccc([N+](=O)[O-])c1 426

CS(=O)(=O)c1cccc(CCC#N)c1 + CCl (chloromethane) -> CC#N (acetonitrile) + CS(=O)(=O)c1cccc(CCCl)c1: ΔH -8 kJ/mol
  broken: C-C in CS(=O)(=O)c1cccc(CCC#N)c1 510, C-Cl in CCl (chloromethane) 350
  formed: C-C in CC#N (acetonitrile) 512, C-Cl in CS(=O)(=O)c1cccc(CCCl)c1 356